Computed conformers (gas phase, atoms numbered as in the SMILES, hydrogens last, machine-learned potential, ±0.1 kcal/mol):

O=C1[C@@H]([C@H]2CO2)CC[C@H]1c1ccccc1:

| conformer | shape | relative energy (kcal/mol) |
| --- | --- | --- |
| 1 | C2-C3-C4-C5 -32°; C8-C9-C10-C11 -119° | 0.00 |
| 2 | C2-C3-C4-C5 97°; C8-C9-C10-C11 -110° | 1.75 |
| 3 | C2-C3-C4-C5 79°; C8-C9-C10-C11 -5° | 1.85 |
| 4 | C2-C3-C4-C5 98°; C8-C9-C10-C11 -180° | 2.13 |

COC(=O)N([C@H]1CCCCS1)S(=O)(=O)c1nc2ncccc2s1:

| conformer | shape | relative energy (kcal/mol) |
| --- | --- | --- |
| 1 | C1-O2-C3-O4 -5°; O2-C3-N5-C6 162°; C3-N5-C6-C7 -52°; C3-N5-S12-O13 180°; N5-S12-C15-N16 45°; N5 on C6 equatorial | 0.00 |
| 2 | C1-O2-C3-O4 -5°; O2-C3-N5-C6 163°; C3-N5-C6-C7 -52°; C3-N5-S12-O13 180°; N5-S12-C15-N16 48°; N5 on C6 equatorial | 0.00 |
| 3 | C1-O2-C3-O4 7°; O2-C3-N5-C6 -147°; C3-N5-C6-C7 -79°; C3-N5-S12-O13 173°; N5-S12-C15-N16 -53° | 1.03 |
| 4 | C1-O2-C3-O4 -3°; O2-C3-N5-C6 169°; C3-N5-C6-C7 -61°; C3-N5-S12-O13 -50°; N5-S12-C15-N16 47° | 1.16 |